Conformers of C1C[C@H]2OCO[C@H]3CCS[C@]23CO1 (computed, gas phase, atoms numbered as in the SMILES, hydrogens last, ±0.004 eV)

conformer: shape, energy above the lowest (eV)
1: O4 on C3 axial; S10 on C11 axial; C7 on C11 equatorial; C2 on C3 equatorial; C8 on C7 equatorial; S10 on C11 equatorial; C12 on C11 axial, 0.000
2: differs in other angles, 0.262